Calculated bond strengths of CSCNCC#N (isolated molecules, 298.15 K, machine-learned potential, ±1.8 kJ/mol):

bond: radicals formed; bond dissociation enthalpy (kJ/mol)
- C-C: [CH2]NCSC + [C]#N; 470
- N-H: CSC[N]CC#N + [H]; 407
- C-H: [CH2]SCNCC#N + [H]; 396
- C-H: CS[CH]NCC#N + [H]; 383
- C-H: CSCN[CH]C#N + [H]; 351
- C-N: [CH2]SC + N#CC[NH]; 330
- C-N: CSC[NH] + [CH2]C#N; 315
- C-S: [CH3] + N#CCNC[S]; 311
- C-S: C[S] + [CH2]NCC#N; 286